## Bond lengths and angles (calculated, gas phase, atoms numbered as in the SMILES, hydrogens last)

### C=CCCC(=O)OC(=O)CC(=O)OC

bond: length (Å)
C1=C2: 1.332
C2-C3: 1.498
C3-C4: 1.525
C4-C5: 1.497
C5=O6: 1.198
C5-O7: 1.373
O7-C8: 1.378
C8=O9: 1.193
C8-C10: 1.508
C10-C11: 1.508
C11=O12: 1.205
C11-O13: 1.334
O13-C14: 1.435

angle: value (degrees)
C1-C2-C3: 123.9
C2-C3-C4: 112.6
C3-C4-C5: 113.0
C4-C5-O6: 126.7
C4-C5-O7: 110.0
O6-C5-O7: 123.3
C5-O7-C8: 122.6
O7-C8-O9: 117.9
O7-C8-C10: 119.2
O9-C8-C10: 122.8
C8-C10-C11: 115.4
C10-C11-O12: 126.0
C10-C11-O13: 109.9
O12-C11-O13: 124.1

### C=CCCC(=O)OC(=O)CC(C)(C)C

bond: length (Å)
C1=C2: 1.332
C2-C3: 1.498
C3-C4: 1.533
C4-C5: 1.504
C5=O6: 1.202
C5-O7: 1.356
O7-C8: 1.416
C8=O9: 1.189
C8-C10: 1.499
C10-C11: 1.546
C11-C12: 1.528
C11-C13: 1.526
C11-C14: 1.527

angle: value (degrees)
C1-C2-C3: 124.1
C2-C3-C4: 111.4
C3-C4-C5: 109.7
C4-C5-O6: 124.9
C4-C5-O7: 112.2
O6-C5-O7: 122.9
C5-O7-C8: 116.5
O7-C8-O9: 118.1
O7-C8-C10: 114.7
O9-C8-C10: 126.8
C8-C10-C11: 112.4
C10-C11-C12: 110.6
C10-C11-C13: 110.8
C10-C11-C14: 106.8

### C=CCCC(=O)OC(=O)CC(F)(F)F

bond: length (Å)
C1=C2: 1.332
C2-C3: 1.498
C3-C4: 1.525
C4-C5: 1.499
C5=O6: 1.198
C5-O7: 1.372
O7-C8: 1.388
C8=O9: 1.188
C8-C10: 1.511
C10-C11: 1.510
C11-F12: 1.336
C11-F13: 1.334
C11-F14: 1.339

angle: value (degrees)
C1-C2-C3: 123.8
C2-C3-C4: 112.5
C3-C4-C5: 112.7
C4-C5-O6: 127.0
C4-C5-O7: 110.3
O6-C5-O7: 122.7
C5-O7-C8: 119.4
O7-C8-O9: 119.4
O7-C8-C10: 116.4
O9-C8-C10: 124.0
C8-C10-C11: 113.6
C10-C11-F12: 111.7
C10-C11-F13: 110.2
C10-C11-F14: 112.6

### C=CCCC(=O)OC(=O)CC(F)F

bond: length (Å)
C1=C2: 1.332
C2-C3: 1.498
C3-C4: 1.525
C4-C5: 1.498
C5=O6: 1.189
C5-O7: 1.400
O7-C8: 1.372
C8=O9: 1.193
C8-C10: 1.503
C10-C11: 1.506
C11-F12: 1.358
C11-F13: 1.357

angle: value (degrees)
C1-C2-C3: 123.8
C2-C3-C4: 112.6
C3-C4-C5: 112.9
C4-C5-O6: 127.7
C4-C5-O7: 110.2
O6-C5-O7: 122.1
C5-O7-C8: 118.5
O7-C8-O9: 124.0
O7-C8-C10: 110.4
O9-C8-C10: 125.6
C8-C10-C11: 111.3
C10-C11-F12: 109.1
C10-C11-F13: 109.4
F12-C11-F13: 107.2

### C=CCCC(=O)OC(=O)C[C@@H]1CO1

bond: length (Å)
C1=C2: 1.332
C2-C3: 1.500
C3-C4: 1.518
C4-C5: 1.500
C5=O6: 1.197
C5-O7: 1.373
O7-C8: 1.392
C8=O9: 1.191
C8-C10: 1.508
C10-C11: 1.505
C11-C12: 1.461
C12-O13: 1.431
O13-C11: 1.430

angle: value (degrees)
C1-C2-C3: 126.2
C2-C3-C4: 114.6
C3-C4-C5: 112.5
C4-C5-O6: 126.5
C4-C5-O7: 110.7
O6-C5-O7: 122.8
C5-O7-C8: 119.8
O7-C8-O9: 118.8
O7-C8-C10: 115.4
O9-C8-C10: 125.5
C8-C10-C11: 111.8
C10-C11-C12: 120.7
C10-C11-O13: 116.3
C12-C11-O13: 59.3

### C=CCCC(=O)OC(=O)CCC=C

bond: length (Å)
C1=C2: 1.332
C2-C3: 1.498
C3-C4: 1.533
C4-C5: 1.503
C5=O6: 1.202
C5-O7: 1.357
O7-C8: 1.411
C8=O9: 1.189
C8-C10: 1.503
C10-C11: 1.531
C11-C12: 1.496
C12=C13: 1.332

angle: value (degrees)
C1-C2-C3: 124.0
C2-C3-C4: 111.4
C3-C4-C5: 109.6
C4-C5-O6: 124.9
C4-C5-O7: 112.4
O6-C5-O7: 122.7
C5-O7-C8: 116.2
O7-C8-O9: 118.4
O7-C8-C10: 115.6
O9-C8-C10: 125.8
C8-C10-C11: 111.2
C10-C11-C12: 111.0
C11-C12-C13: 124.1